**Calculated tautomeric equilibria (gas phase, 298.15 K, ±1.8 kJ/mol)**

tautomer A	tautomer B	ΔH (A to B) (kJ/mol)	ΔG (A to B) (kJ/mol)
CC(C)(C)COC(O)=CC1CC1	CC(C)(C)COC(=O)CC1CC1	-101.3	-102.2
OC1=CC(F)CCN1C1CC1	O=C1CC(F)CCN1C1CC1	-81.9	-82.3
COC(C)C=C(C)O	COC(C)CC(C)=O	-33.9	-39.8
C=C(O)CC(C)OC	COC(C)CC(C)=O	-39.8	-44.6